Calculated geometry (isolated molecules, Å, at the energy minimum)

47
C18H23NO3S2
C -0.9762 -0.4552 0.5690
C 3.1293 1.9553 0.3131
H 1.1453 3.0518 2.0905
H -4.5345 -3.9617 0.7485
S -3.9808 -2.8503 2.8018
C -2.5362 -3.1708 0.4768
O 5.1861 1.4605 -0.8082
C 3.4568 2.8718 -1.8052
H 3.8884 3.1526 -2.7491
H 7.0460 -0.1849 -1.6402
C -4.4547 -1.3378 1.9522
C -1.6671 -1.0965 -0.6534
N -4.3634 1.3720 -0.1069
H 6.1712 2.7095 -2.1160
C 3.9869 2.0854 -0.8147
H -2.3082 -3.8217 -0.3692
H -1.2398 1.5817 -0.0850
O 0.2323 1.4284 1.3542
C 1.9620 2.6456 0.1612
C -3.9282 0.4092 0.3660
H -1.8367 -1.1315 2.4632
H -4.2925 -1.0041 -1.6479
H 5.4193 1.2807 -2.8460
C -3.6200 -3.8201 1.3228
C -2.0446 -0.4058 1.6796
H 0.2726 0.8253 -0.6251
H -1.9693 -0.3159 -1.3586
C 5.9755 1.6426 -1.9766
H -1.0233 -1.7921 -1.1904
H 3.3771 1.3671 1.1835
C -0.4246 0.9088 0.2162
H -5.3782 -1.5103 1.3964
C -2.9153 -1.8054 -0.0998
H 0.0481 3.3970 0.7455
C 0.8080 2.7006 1.1173
C -3.3725 -0.7992 1.0018
H -4.6649 -0.5976 2.7235
C -3.9346 -1.9533 -1.2114
H -2.1065 0.5773 2.1433
C 7.2567 0.8720 -1.7876
H -0.1390 -1.0726 0.8947
H 7.7985 1.2419 -0.9197
H 7.8904 0.9815 -2.6659
H -3.2917 -4.7949 1.6795
S 1.9037 3.4471 -1.3556
O -4.3233 -3.0124 -1.6418
H -1.6282 -3.0716 1.0737

Structure: CCOc1csc(COC[C@H]2C[C@]3(C#N)CSCC[C@]3(C=O)C2)c1